Deprotonation enthalpies (calculated, gas phase, 298.15 K, ±0.6 kcal/mol)

CC(=O)CCOCOCC(=O)O:

| ion formed | atom | deprotonation enthalpy (kcal/mol) |
| --- | --- | --- |
| CC(=O)CCOCOCC(=O)[O-] | O | 331.2 |
| CC(=O)[CH-]COCOCC(=O)O | C | 343.7 |
| [CH2-]C(=O)CCOCOCC(=O)O | C | 351.0 |
| CC(=O)CCOCO[CH-]C(=O)O | C | 359.1 |

CC(=O)COCOCOc1ccccc1:

| ion formed | atom | deprotonation enthalpy (kcal/mol) |
| --- | --- | --- |
| CC(=O)[CH-]OCOCOc1ccccc1 | C | 356.8 |
| [CH2-]C(=O)COCOCOc1ccccc1 | C | 357.7 |

CC(=O)COCOCc1ccccc1:

| ion formed | atom | deprotonation enthalpy (kcal/mol) |
| --- | --- | --- |
| CC(=O)[CH-]OCOCc1ccccc1 | C | 356.4 |
| [CH2-]C(=O)COCOCc1ccccc1 | C | 358.7 |

CC(=O)NCOCOCC#N:

| ion formed | atom | deprotonation enthalpy (kcal/mol) |
| --- | --- | --- |
| CC(=O)[N-]COCOCC#N | N | 347.1 |
| CC(=O)NCOCO[CH-]C#N | C | 359.0 |
| [CH2-]C(=O)NCOCOCC#N | C | 359.8 |